Reaction enthalpies from bond strengths (computed, isolated molecules, 298.15 K, bond dissociation enthalpies in kJ/mol, ±2 kJ/mol):

CC#CCC(=NC)c1ccc(C)cc1 + [H][H] -> C#CC + CN=C(C)c1ccc(C)cc1; broken C-C in CC#CCC(=NC)c1ccc(C)cc1 474, H-H in [H][H] 435; formed C-H in C#CC 558, C-H in CN=C(C)c1ccc(C)cc1 384; ΔH 909 - 942 = -33 kJ/mol